Calculated conformers (isolated molecules, atoms numbered as in the SMILES, hydrogens last, ±0.004 eV)

C[C@H]1CC[C@@]2(B(O)O)NC[C@@H]2C1

conformer: shape, ΔE (eV)
- 1: C4-C5-B6-O7 -142°; C5-B6-O7-H21 -175°; C5-B6-O8-H22 -6°, 0.000
- 2: C4-C5-B6-O7 46°; C5-B6-O7-H21 176°; C5-B6-O8-H22 -174°; C1 on C2 axial; B6 on C5 axial; N9 on C5 equatorial; C10 on C11 equatorial, 0.068
- 3: C4-C5-B6-O7 -148°; C5-B6-O7-H21 -175°; C5-B6-O8-H22 175°, 0.135

FC(F)(F)Oc1nsc([C@H](Cl)OCc2nnc3ccccc3n2)n1

- 1: F1-C2-O5-C6 179°; C2-O5-C6-N7 4°; S8-C9-C10-Cl11 120°; C9-C10-O12-C13 -166°; C10-O12-C13-C14 92°, 0.000
- 2: F1-C2-O5-C6 -58°; C2-O5-C6-N7 172°; S8-C9-C10-Cl11 108°; C9-C10-O12-C13 -170°; C10-O12-C13-C14 75°, 0.006
- 3: F1-C2-O5-C6 61°; C2-O5-C6-N7 -179°; S8-C9-C10-Cl11 10°; C9-C10-O12-C13 -131°; C10-O12-C13-C14 75°, 0.039
- 4: F1-C2-O5-C6 -67°; C2-O5-C6-N7 -168°; S8-C9-C10-Cl11 -131°; C9-C10-O12-C13 59°; C10-O12-C13-C14 -98°, 0.057
- 5: F1-C2-O5-C6 180°; C2-O5-C6-N7 180°; S8-C9-C10-Cl11 101°; C9-C10-O12-C13 -98°; C10-O12-C13-C14 69°, 0.063

CS/C(O)=C\C(=O)CCCO

- 1: C1-S2-C3-O4 -142°; S2-C3-O4-H15 18°; C3-C5-C6-O7 9°; C5-C6-C8-C9 -177°; C6-C8-C9-C10 -82°; hydrogen bond O11-H···O7 1.97 Å, 0.000
- 2: C1-S2-C3-O4 -138°; S2-C3-O4-H15 17°; C3-C5-C6-O7 2°; C5-C6-C8-C9 90°; C6-C8-C9-C10 50°; hydrogen bond O11-H···O7 2.09 Å, 0.003
- 3: C1-S2-C3-O4 -136°; S2-C3-O4-H15 18°; C3-C5-C6-O7 1°; C5-C6-C8-C9 176°; C6-C8-C9-C10 180°, 0.079
- 4: C1-S2-C3-O4 135°; S2-C3-O4-H15 -17°; C3-C5-C6-O7 1°; C5-C6-C8-C9 178°; C6-C8-C9-C10 177°, 0.086

O[C@H](/C=C/S)OC(F)(F)F

- 1: H11-O1-C2-C3 -172°; O1-C2-C3-C4 7°; C3-C4-S5-H15 1°; O1-C2-O6-C7 -90°; C2-O6-C7-F8 172°, 0.000
- 2: H11-O1-C2-C3 -172°; O1-C2-C3-C4 6°; C3-C4-S5-H15 176°; O1-C2-O6-C7 -90°; C2-O6-C7-F8 172°, 0.012
- 3: H11-O1-C2-C3 49°; O1-C2-C3-C4 -126°; C3-C4-S5-H15 1°; O1-C2-O6-C7 -91°; C2-O6-C7-F8 58°, 0.013
- 4: H11-O1-C2-C3 48°; O1-C2-C3-C4 -126°; C3-C4-S5-H15 -179°; O1-C2-O6-C7 -91°; C2-O6-C7-F8 57°, 0.021
- 5: H11-O1-C2-C3 -177°; O1-C2-C3-C4 125°; C3-C4-S5-H15 -179°; O1-C2-O6-C7 -91°; C2-O6-C7-F8 53°, 0.041

O[C@H](/C=C\S)OC(F)(F)F

- 1: H11-O1-C2-C3 43°; O1-C2-C3-C4 62°; C3-C4-S5-H15 -14°; O1-C2-O6-C7 -87°; C2-O6-C7-F8 -65°, 0.000
- 2: H11-O1-C2-C3 -173°; O1-C2-C3-C4 154°; C3-C4-S5-H15 -158°; O1-C2-O6-C7 -89°; C2-O6-C7-F8 52°, 0.011
- 3: H11-O1-C2-C3 -172°; O1-C2-C3-C4 162°; C3-C4-S5-H15 14°; O1-C2-O6-C7 -87°; C2-O6-C7-F8 -69°, 0.013
- 4: H11-O1-C2-C3 44°; O1-C2-C3-C4 61°; C3-C4-S5-H15 162°; O1-C2-O6-C7 -82°; C2-O6-C7-F8 61°, 0.032

CC(=O)NC1=C[C@H]1CC#N

- 1: C1-C2-N4-C5 1°; C2-N4-C5-C6 0°; C6-C7-C8-C9 143°, 0.000
- 2: C1-C2-N4-C5 -176°; C2-N4-C5-C6 0°; C6-C7-C8-C9 132°, 0.008
- 3: C1-C2-N4-C5 0°; C2-N4-C5-C6 -1°; C6-C7-C8-C9 -86°, 0.031
- 4: C1-C2-N4-C5 0°; C2-N4-C5-C6 -176°; C6-C7-C8-C9 43°, 0.045
- 5: C1-C2-N4-C5 179°; C2-N4-C5-C6 -171°; C6-C7-C8-C9 -89°, 0.048